**Calculated conformers (isolated molecules, atoms numbered as in the SMILES, hydrogens last, ±0.004 eV)**

**C1=C[C@H](c2ccncc2)CC1**

| conformer | shape | ΔE (eV) |
| --- | --- | --- |
| 1 | C2-C3-C4-C5 135° | 0.000 |
| 2 | C2-C3-C4-C5 144° | 0.010 |

**CS(=O)(=O)[C@H](O)/C=C\C(N)=O**

| conformer | shape | ΔE (eV) |
| --- | --- | --- |
| 1 | C1-S2-C5-O6 -49°; S2-C5-O6-H16 -83°; S2-C5-C7-C8 79°; C7-C8-C9-N10 -152°; C8-C9-N10-H19 171°; hydrogen bond O6-H···O11 1.66 Å | 0.000 |
| 2 | C1-S2-C5-O6 68°; S2-C5-O6-H16 54°; S2-C5-C7-C8 -97°; C7-C8-C9-N10 43°; C8-C9-N10-H19 17°; hydrogen bond N10-H···O3 1.97 Å | 0.047 |
| 3 | C1-S2-C5-O6 57°; S2-C5-O6-H16 -88°; S2-C5-C7-C8 106°; C7-C8-C9-N10 172°; C8-C9-N10-H19 -5°; hydrogen bond O6-H···O11 1.67 Å | 0.071 |
| 4 | C1-S2-C5-O6 -61°; S2-C5-O6-H16 -61°; S2-C5-C7-C8 -102°; C7-C8-C9-N10 45°; C8-C9-N10-H19 19°; hydrogen bond N10-H···O3 2.01 Å | 0.078 |

**CC(C)[C@@H]1CC[C@@H](C(=O)O)CC1**

| conformer | shape | ΔE (eV) |
| --- | --- | --- |
| 1 | C1-C2-C4-C5 -57°; C6-C7-C8-O9 111°; C7-C8-O10-H26 178°; C2 on C4 equatorial; C8 on C7 equatorial | 0.000 |
| 2 | C1-C2-C4-C5 -57°; C6-C7-C8-O9 -120°; C7-C8-O10-H26 180°; C2 on C4 equatorial; C8 on C7 equatorial | 0.025 |
| 3 | C1-C2-C4-C5 59°; C6-C7-C8-O9 -120°; C7-C8-O10-H26 180°; C2 on C4 equatorial; C8 on C7 equatorial | 0.028 |
| 4 | C1-C2-C4-C5 59°; C6-C7-C8-O9 105°; C7-C8-O10-H26 -2°; C2 on C4 equatorial; C8 on C7 equatorial | 0.215 |
| 5 | C1-C2-C4-C5 -57°; C6-C7-C8-O9 -117°; C7-C8-O10-H26 0°; C2 on C4 equatorial; C8 on C7 equatorial | 0.244 |

**C[C@H]1OC[C@H]2[C@H]1CC[C@H](NO)[C@H]2S(C)(=O)=O**

| conformer | shape | ΔE (eV) |
| --- | --- | --- |
| 1 | C8-C9-N10-O11 -178°; C9-N10-O11-H31 -120°; C9-C12-S13-C14 -152°; C4 on C5 equatorial; C2 on C6 equatorial; N10 on C9 axial; S13 on C12 axial | 0.000 |
| 2 | C8-C9-N10-O11 180°; C9-N10-O11-H31 -125°; C9-C12-S13-C14 -58°; C4 on C5 equatorial; C2 on C6 equatorial; N10 on C9 axial; S13 on C12 axial | 0.022 |
| 3 | C8-C9-N10-O11 71°; C9-N10-O11-H31 -124°; C9-C12-S13-C14 -54°; C4 on C5 equatorial; C2 on C6 equatorial; N10 on C9 axial; S13 on C12 axial | 0.067 |
| 4 | C8-C9-N10-O11 -71°; C9-N10-O11-H31 124°; C9-C12-S13-C14 -159°; hydrogen bond N10-H···O15 2.16 Å | 0.069 |

**C[C@H]1OC[C@H]2[C@H]1CC[C@@H](NO)[C@@H]2S(C)(=O)=O**

| conformer | shape | ΔE (eV) |
| --- | --- | --- |
| 1 | C8-C9-N10-O11 65°; C9-N10-O11-H31 104°; C9-C12-S13-C14 -42°; C4 on C5 equatorial; C2 on C6 equatorial; N10 on C9 equatorial; S13 on C12 equatorial; hydrogen bond O11-H···O15 2.01 Å | 0.000 |
| 2 | C8-C9-N10-O11 71°; C9-N10-O11-H31 -127°; C9-C12-S13-C14 -76°; C4 on C5 equatorial; C2 on C6 equatorial; N10 on C9 equatorial; S13 on C12 equatorial; hydrogen bond N10-H···O16 2.02 Å | 0.055 |
| 3 | C8-C9-N10-O11 -73°; C9-N10-O11-H31 126°; C9-C12-S13-C14 -70°; C4 on C5 equatorial; C2 on C6 equatorial; N10 on C9 equatorial; S13 on C12 equatorial; hydrogen bond N10-H···O16 1.99 Å | 0.061 |
| 4 | C8-C9-N10-O11 56°; C9-N10-O11-H31 134°; C9-C12-S13-C14 74°; C4 on C5 equatorial; C2 on C6 equatorial; N10 on C9 equatorial; S13 on C12 equatorial | 0.063 |
| 5 | C8-C9-N10-O11 -67°; C9-N10-O11-H31 124°; C9-C12-S13-C14 153°; C4 on C5 equatorial; C2 on C6 equatorial; N10 on C9 equatorial; S13 on C12 equatorial; hydrogen bond N10-H···O15 1.98 Å | 0.093 |

**CS[C@H]1O[C@H]1B(O)O**

| conformer | shape | ΔE (eV) |
| --- | --- | --- |
| 1 | C1-S2-C3-O4 82°; O4-C5-B6-O7 -167°; C5-B6-O7-H14 180°; C5-B6-O8-H15 4° | 0.000 |
| 2 | C1-S2-C3-O4 -154°; O4-C5-B6-O7 -6°; C5-B6-O7-H14 5°; C5-B6-O8-H15 179° | 0.070 |
| 3 | C1-S2-C3-O4 82°; O4-C5-B6-O7 2°; C5-B6-O7-H14 3°; C5-B6-O8-H15 -2° | 0.117 |
| 4 | C1-S2-C3-O4 71°; O4-C5-B6-O7 -17°; C5-B6-O7-H14 178°; C5-B6-O8-H15 179° | 0.306 |